# Enthalpies of isomers, computed (isolated molecules, 298.15 K)

## C8H13F (±1.7 kJ/mol)

isomer,ΔH relative to the lowest isomer listed (kJ/mol)
CC(C)(C)CC#CCF,104.5
C#CC[C@H](F)CC(C)C,100.0
CC(C)(C)C=C=CCF,99.7
CC#C[C@H](F)CC(C)C,99.4
C#CC[C@H](F)C(C)(C)C,97.6
C=CC[C@H](F)CC1CC1,88.8
C=CCC[C@H](F)C1CC1,87.1
CC#CC[C@H](F)C(C)C,83.6
C=CC[C@H](F)CC(=C)C,51.2
CC(C)/C=C/C=C/CF,46.6
CC(C)(C)/C=C/C=C\F,37.2
F[C@H]1CC[C@H]2CC[C@H]2C1,0.0

## C8H17N3 (±0.9 kJ/mol)

isomer,ΔH relative to the lowest isomer listed (kJ/mol)
CN(C)[C@H]1NCN[C@@H]2CC[C@H]21,50.9
CN(C)[C@H]1NCN[C@H]2CC[C@H]12,24.0
CN(C)[C@H]1NCN[C@@H]2CC[C@@H]21,9.5
CN(C)[C@H]1NCN[C@H]2CC[C@@H]12,0.0

## C10H14N2O (±2 kJ/mol)

isomer,ΔH relative to the lowest isomer listed (kJ/mol)
NN1CCO[C@H](c2ccccc2)C1,187.4
CNC(=O)[C@H](N)Cc1ccccc1,0.0

## C18H24ClN3OS (±1.4 kJ/mol)

isomer,ΔH relative to the lowest isomer listed (kJ/mol)
CO[C@H](C[C@](C)(Sc1ccnnc1)[C@@H](C)Cl)Nc1cccc(C)c1,5.1
CO[C@H](C[C@@](C)(Sc1ccnnc1)[C@@H](C)Cl)Nc1cccc(C)c1,4.8
CO[C@H](C[C@](C)(Sc1ccnnc1)[C@H](C)Cl)Nc1cccc(C)c1,4.1
CO[C@H](C[C@@](C)(Sc1ccnnc1)[C@H](C)Cl)Nc1cccc(C)c1,0.0

## C9H16O2 (±0.9 kJ/mol)

isomer,ΔH relative to the lowest isomer listed (kJ/mol)
COC/C=C\C(=O)CC(C)C,3.5
COC/C=C/C(=O)CC(C)C,0.0

## C8H14N2O3 (±2 kJ/mol)

isomer,ΔH relative to the lowest isomer listed (kJ/mol)
CC(=O)N[C@H]1CCCC[C@H]1[N+](=O)[O-],181.6
CC(=O)N[C@H]1COC(=O)[C@H]1N(C)C,0.0

## C7H7NO (±1.7 kJ/mol)

isomer,ΔH relative to the lowest isomer listed (kJ/mol)
C#CC#CN1CCCO1,502.4
C#Cc1nocc1CC,271.0
C#Cc1cc(CC)no1,261.1
C#Cc1cc(CC)on1,260.3
C=Cc1cc(C=C)on1,193.9
C#Cc1nc(CC)co1,169.9
C#Cc1coc(CC)n1,156.6
O=CCc1ccccn1,0.0

## C11H13FN2O3S2 (±1.2 kJ/mol)

isomer,ΔH relative to the lowest isomer listed (kJ/mol)
CS(=O)(=O)CS[C@H]1Cc2nccc(/C=N\O)c2[C@H]1F,11.6
CS(=O)(=O)CS[C@H]1Cc2nccc(/C=N\O)c2[C@@H]1F,11.2
CS(=O)(=O)CS[C@H]1Cc2nccc(/C=N/O)c2[C@H]1F,0.1
CS(=O)(=O)CS[C@H]1Cc2nccc(/C=N/O)c2[C@@H]1F,0.0